Conformers, computed (isolated molecules, atoms numbered as in the SMILES, hydrogens last, machine-learned potential, ±0.4 kJ/mol)

N#Cc1ccc(C[C@H](N=O)c2ccco2)cc1:

conformer	shape	ΔE (kJ/mol)
1	C5-C6-C7-C8 -90°; C6-C7-C8-N9 -174°; C7-C8-N9-O10 -7°; C7-C8-C11-C12 -126°	0.00
2	C5-C6-C7-C8 90°; C6-C7-C8-N9 -68°; C7-C8-N9-O10 123°; C7-C8-C11-C12 -145°	4.22
3	C5-C6-C7-C8 -90°; C6-C7-C8-N9 -175°; C7-C8-N9-O10 -9°; C7-C8-C11-C12 69°	4.43
4	C5-C6-C7-C8 -95°; C6-C7-C8-N9 63°; C7-C8-N9-O10 76°; C7-C8-C11-C12 111°	6.73
5	C5-C6-C7-C8 106°; C6-C7-C8-N9 -70°; C7-C8-N9-O10 -18°; C7-C8-C11-C12 79°	7.99

N#Cc1ccc(C[C@H](N=O)c2ccncc2)cc1:

conformer	shape	ΔE (kJ/mol)
1	C5-C6-C7-C8 -90°; C6-C7-C8-N9 -177°; C7-C8-N9-O10 105°; C7-C8-C11-C12 70°	0.00
2	C5-C6-C7-C8 -93°; C6-C7-C8-N9 -174°; C7-C8-N9-O10 -10°; C7-C8-C11-C12 -108°	1.74
3	C5-C6-C7-C8 -83°; C6-C7-C8-N9 -65°; C7-C8-N9-O10 116°; C7-C8-C11-C12 -114°	3.90
4	C5-C6-C7-C8 -87°; C6-C7-C8-N9 66°; C7-C8-N9-O10 101°; C7-C8-C11-C12 -96°	5.08
5	C5-C6-C7-C8 -94°; C6-C7-C8-N9 73°; C7-C8-N9-O10 17°; C7-C8-C11-C12 -87°	5.79